Computed enthalpies of isomers (gas phase, 298.15 K)

C18H23N3 (±0.3 kcal/mol):

{"isomer": "C(=N\\[C@H]1C[C@@H](CCCc2ccccc2)CN1)/c1cc[nH]c1", "relative_enthalpy_kcal_per_mol": 0.0}
{"isomer": "C(=N\\[C@H]1C[C@H](CCCc2ccccc2)CN1)/c1cc[nH]c1", "relative_enthalpy_kcal_per_mol": 0.9}
{"isomer": "C(=N/[C@H]1C[C@H](CCCc2ccccc2)CN1)/c1cc[nH]c1", "relative_enthalpy_kcal_per_mol": 4.3}
{"isomer": "C(=N/[C@H]1C[C@@H](CCCc2ccccc2)CN1)/c1cc[nH]c1", "relative_enthalpy_kcal_per_mol": 4.9}

C14H14BrFN6O2 (±1 kcal/mol):

{"isomer": "N#CO[C@H](F)[C@H](Br)[C@@H]1N[C@H]1COc1ccnc2cnc(CN)nc12", "relative_enthalpy_kcal_per_mol": 0.0}
{"isomer": "C=CN(C)c1nn[nH]c1/N=N/c1cc(Br)c(F)c(C(C)=O)c1CO", "relative_enthalpy_kcal_per_mol": 19.7}

C12H21NOS (±0.2 kcal/mol):

{"isomer": "C1C[C@H]2CCSCO[C@]23CCCN[C@H]3C1", "relative_enthalpy_kcal_per_mol": 0.0}
{"isomer": "C1C[C@H]2CCSCO[C@@]23CCCN[C@H]3C1", "relative_enthalpy_kcal_per_mol": 0.6}
{"isomer": "C1C[C@H]2CCSCO[C@]23CCCN[C@@H]3C1", "relative_enthalpy_kcal_per_mol": 1.0}
{"isomer": "C1C[C@H]2CCSCO[C@@]23CCCN[C@@H]3C1", "relative_enthalpy_kcal_per_mol": 4.5}

C14H12F3NO4 (±0.9 kcal/mol):

{"isomer": "CCOc1c(CC(F)(F)F)c(C(=O)O)cc2cc(O)ncc12", "relative_enthalpy_kcal_per_mol": 0.0}
{"isomer": "FC(F)(F)O/C=C/c1ccccc1COCOc1ccno1", "relative_enthalpy_kcal_per_mol": 84.5}

C9H14BN3O2S2 (±0.3 kcal/mol):

{"isomer": "C[C@]1(SCc2cccnn2)SNC[C@@H]1B(O)O", "relative_enthalpy_kcal_per_mol": 0.0}
{"isomer": "C[C@]1(SCc2cccnn2)SNC[C@H]1B(O)O", "relative_enthalpy_kcal_per_mol": 3.1}

C10H13N (±0.2 kcal/mol):

{"isomer": "N#C/C(=C\\C1CCC1)C1CC1", "relative_enthalpy_kcal_per_mol": 0.0}
{"isomer": "N#C/C(=C/C1CCC1)C1CC1", "relative_enthalpy_kcal_per_mol": 0.8}

C10H14O2S (±0.2 kcal/mol):

{"isomer": "O[C@H](S)[C@H](O)CCc1ccccc1", "relative_enthalpy_kcal_per_mol": 0.0}
{"isomer": "O[C@@H](CCc1ccccc1)[C@H](O)S", "relative_enthalpy_kcal_per_mol": 0.6}

C9H11F3O3 (±0.2 kcal/mol):

{"isomer": "CC(=O)O[C@H]1C[C@@H](C(F)(F)F)CCC1=O", "relative_enthalpy_kcal_per_mol": 0.0}
{"isomer": "CC(=O)O[C@H]1C[C@H](C(F)(F)F)CCC1=O", "relative_enthalpy_kcal_per_mol": 1.7}